Proton affinities (computed, isolated molecules, 298.15 K, ±1.9 kJ/mol)

N#CCC(=O)C=CCN

ion formed: atom | proton affinity (kJ/mol)
N#CCC(=O)C=CC[NH3+]: N | 915.9
N#CCC(=[OH+])C=CCN: O | 832.6
[NH+]#CCC(=O)C=CCN: N | 801.5

C=CCC(C)(C)CO

C=CCC(C)(C)C[OH2+]: O | 832.8

Fc1cscn1

Fc1csc[nH+]1: N | 859.6

C=CC=CCCN

C=CC=CCC[NH3+]: N | 930.9